## Deprotonation enthalpies (computed, isolated molecules, 298.15 K, from a machine-learned potential, ±0.5 kcal/mol)

### O=[N+]([O-])C1CCN(C2CC2)CC1

ion formed: atom, deprotonation enthalpy (kcal/mol)
O=[N+]([O-])[C-]1CCN(C2CC2)CC1: C, 355.5

### NCN1CC(C=O)CC1=O

NCN1C[C-](C=O)CC1=O: C, 352.3
NCN1CC(C=O)[CH-]C1=O: C, 362.5

### C#Cc1ccc2cc(F)oc2c1

[C-]#Cc1ccc2cc(F)oc2c1: C, 368.6

### CN(CP(C)C)C(=O)CCc1ccccc1

CN(CP(C)C)C(=O)[CH-]Cc1ccccc1: C, 366.4

### NCC(=O)C=CCCc1ccccc1

N[CH-]C(=O)C=CCCc1ccccc1: C, 355.1
[NH-]CC(=O)C=CCCc1ccccc1: N, 382.9

### CC(=O)Oc1cc(C(N)=O)on1

CC(=O)Oc1cc(C([NH-])=O)on1: N, 346.1
[CH2-]C(=O)Oc1cc(C(N)=O)on1: C, 352.2

### CNc1ccccc1C=Nc1nc(C=O)cc(CO)n1

C[N-]c1ccccc1C=Nc1nc(C=O)cc(CO)n1: N, 348.9
CNc1ccccc1C=Nc1nc(C=O)cc(C[O-])n1: O, 358.7

### O=C1CC(CO)CN1

O=C1CC(CO)C[N-]1: N, 355.8
O=C1CC(C[O-])CN1: O, 364.7
O=C1[CH-]C(CO)CN1: C, 368.9